## Geometry (computed, isolated molecules, Å, at the energy minimum)

23
C5H13NO3S
H 0.8934 -2.8197 -1.1813
H -1.0214 2.8455 1.3038
C -0.8482 1.7652 1.3263
H -0.7691 1.6591 -0.8094
H -1.8448 -0.6097 -1.5969
S 0.9626 -0.4787 -1.5677
O -2.1691 -0.5819 -0.6885
H -0.5795 1.5049 3.3402
C 1.6724 -2.0838 -1.3544
H 2.3865 -2.0529 -0.5365
N -0.0718 1.3235 2.4854
O -0.0548 -0.5875 -2.5861
C -1.1050 -0.9932 0.1347
H -1.8263 1.2875 1.3703
H 2.1827 -2.2915 -2.2921
C -0.1447 1.3725 0.0363
C 0.1468 -0.1274 -0.0192
H -0.8585 -2.0467 -0.0330
H 0.7972 1.9146 -0.0554
H -1.4443 -0.9053 1.1651
O 2.0436 0.4453 -1.7503
H 0.7901 1.8511 2.5465
H 0.8620 -0.3910 0.7622

Structure: CS(=O)(=O)[C@H](CO)CCN

26
C8H10BClN2O4
C 0.8977 1.8607 -1.8135
H 0.9854 2.9339 -1.6615
H -2.0184 1.7620 -3.4022
C 0.2129 -1.3956 1.7403
C -0.2034 -0.3364 0.9118
H 1.8817 1.4307 -1.9862
H 1.8794 -2.0223 -0.2634
B 1.4711 -2.3500 1.5985
H 0.4502 1.9127 -3.8762
N -1.3582 2.1019 -2.7179
O 1.8021 -3.0388 2.7303
O 1.1440 -0.6639 -1.0624
O 0.3737 1.3744 -0.5651
Cl -3.5233 0.8580 2.7331
H 2.5449 -3.6236 2.5665
C 0.5201 0.0770 -0.3303
H -1.6933 1.1904 0.5945
H -0.1243 0.4651 -3.0588
C -1.3568 0.3778 1.2186
N -1.7173 -0.9691 3.1663
C -0.5967 -1.6317 2.8584
O 2.1972 -2.5558 0.4806
H -0.3183 -2.4139 3.5498
C -0.0338 1.5456 -2.9634
C -2.0707 0.0006 2.3485
H -1.3460 3.1101 -2.7966

Structure: NCCOC(=O)c1cc(Cl)ncc1B(O)O

22
C11H10O
H 0.3949 0.9153 1.1042
C 0.0359 1.0552 -1.0083
C 0.0518 3.8242 -0.6088
H 0.4112 3.3562 1.4568
H -0.3299 1.5257 -3.0682
C -0.1571 3.3052 -1.8802
O -0.1112 -3.0496 2.7622
C 0.2499 2.9583 0.4648
H -0.1864 -0.7133 -2.2713
C -0.4665 -2.8509 1.3871
C 0.0368 -0.3944 -1.2587
C -0.2666 -4.1968 1.9268
H -1.1267 -4.8150 2.1485
C 0.5716 -2.2191 0.5453
H 0.6531 -4.7206 1.6966
H -0.3132 3.9686 -2.7190
H 1.5939 -2.5445 0.7080
C 0.3045 -1.3126 -0.3597
H 0.0579 4.8932 -0.4522
H -1.4798 -2.4999 1.2344
C 0.2423 1.5858 0.2688
C -0.1664 1.9289 -2.0771

Structure: C(=Cc1ccccc1)=C[C@H]1CO1

44
C18H23NOS
H 4.0826 -2.2994 1.3028
C 0.8250 -0.7925 3.5304
C -2.8533 3.0860 -4.6797
H 4.2197 -0.4839 2.8093
H 0.5527 -3.1565 2.3079
C -2.1120 0.9841 -1.6518
C -1.2242 3.2367 -2.4315
C 1.9834 -2.3533 0.9383
H -1.9517 -0.3669 0.5418
H -0.1625 -3.6455 -0.0414
C 0.1060 -1.0595 2.2162
H 2.0383 -1.6001 0.1492
C -1.2196 4.2687 -3.3637
H 3.1634 -2.8817 2.6738
C -2.0427 2.1233 -2.6217
C -0.6054 -1.5993 -0.5684
C -2.8646 2.0591 -3.7456
H 2.9271 0.0094 1.7377
C 3.2083 -0.7323 2.4856
H -2.0257 4.9947 -5.2145
H 0.3187 -1.4717 -1.1377
C 2.2912 -0.6477 3.6758
C -0.9544 -0.2738 0.1060
C -0.4507 -2.7194 0.4592
H -0.5932 5.1346 -3.2038
H -0.6159 3.3260 -1.5413
H -0.9336 -1.2415 2.5124
N -1.0296 0.8162 -0.8498
C -2.0297 4.1920 -4.4908
H -1.4199 -2.9025 0.9309
H -3.5076 1.1988 -3.8623
H 2.7010 -1.0966 4.5739
H 2.1161 -3.3162 0.4377
H -0.2907 0.9981 1.7102
H -1.3913 -1.8433 -1.2829
H -3.4894 3.0277 -5.5515
H -0.1884 1.3222 -1.0626
O -3.0925 0.2578 -1.5866
S 1.3670 0.8787 4.0232
C 0.0339 0.0862 1.2098
C 0.5746 -2.3685 1.5466
H 0.3565 -1.3115 4.3588
C 3.1681 -2.1334 1.8751
H 1.0150 0.2970 0.7752

Structure: O=C(N[C@H]1CC[C@H]2CCC[C@H]3S[C@H]3[C@H]2C1)c1ccccc1

44
C18H23NOS
H -0.7874 -0.0654 0.7702
C -1.4545 -0.3528 -0.0507
C 4.3188 3.7707 2.2637
S -4.3818 0.4664 0.1615
H -3.6537 -1.3301 -1.2719
H -0.8757 -3.7234 0.4449
C -2.8471 -0.4319 0.5243
O 2.8318 1.5291 -1.9656
H 1.8050 -0.8316 -2.1102
H 4.2420 3.4235 -1.1151
C -2.9788 -3.4539 0.2572
C 2.9792 2.3837 0.2507
H 0.2467 -1.2230 -2.8192
H -4.3576 -2.3355 1.5354
C 2.6551 2.1655 1.5897
C 0.2466 0.5628 -1.6477
H 4.8360 4.3106 3.0441
C 2.2964 1.6729 -0.8773
H 0.3786 1.1419 -2.5632
H -2.8311 -0.6781 1.5795
H 0.7206 -2.8382 -1.0440
C 3.3249 2.8564 2.5934
C -1.0818 -1.7942 -0.4657
H -1.4846 -2.5216 1.5509
C -3.8457 -1.2287 -0.2093
C -1.5662 -2.8797 0.5205
H 0.5907 1.5368 0.2158
H -1.5164 1.6117 -0.9612
C 0.4131 -1.8280 -0.7663
H 3.0757 2.6752 3.6292
H -1.5896 -1.9860 -1.4192
C -4.1913 -2.5206 0.4725
H -5.0896 -2.9906 0.0713
H -1.8427 0.2898 -2.0654
C 0.7354 -0.8651 -1.9082
H 5.4299 4.6878 0.6717
C -1.2207 0.5925 -1.2198
H 0.9795 -1.5577 0.1302
C 4.6527 3.9824 0.9291
C 3.9910 3.2857 -0.0732
N 1.0512 1.2005 -0.6107
H -3.1109 -4.3422 0.8777
H 1.9053 1.4337 1.8603
H -2.9989 -3.8016 -0.7799

Structure: O=C(N[C@H]1CC[C@H]2CCC[C@H]3S[C@@H]3[C@@H]2C1)c1ccccc1

44
C18H23NOS
C -0.8523 1.0296 -1.9899
C 0.2209 0.6960 -0.9596
C 3.9288 -3.9400 3.1259
C -2.2725 0.5708 -1.5599
H -0.7727 3.0264 -0.2092
H 2.3340 -4.5389 1.8008
H -2.9076 0.6511 -2.4493
H -2.3134 1.5581 0.3985
H 5.4956 -3.0500 4.2949
H -4.3548 3.0627 -0.2486
C 2.7906 -2.4679 1.5910
H -3.2102 -1.2303 -0.8200
H -1.9942 -1.5028 -2.0527
N 1.2562 -1.0597 0.3516
C 1.7342 -2.3164 0.5403
C -1.1756 3.4040 -1.1383
H 0.0576 1.2599 -0.0360
C -2.5453 3.9976 -0.9867
C -3.5359 2.8016 -0.9201
H -1.1533 -2.2629 0.1389
H -2.6052 4.6050 -0.0840
H 0.4383 -1.3777 -1.4999
C 2.9634 -3.7330 2.1499
H 5.2235 -0.8117 3.2779
H -3.8099 0.8427 -0.1208
H -1.7359 2.6747 -3.0750
C -1.0100 2.4972 -2.2869
H -2.7870 4.6404 -1.8329
C -2.2256 -0.9086 -1.1640
H 1.4866 -0.3494 1.0234
H 1.1995 0.9888 -1.3427
H -0.6035 0.4900 -2.9093
H -3.9869 2.6605 -1.9048
H -1.3867 -0.6525 0.8179
H 4.0532 -4.9215 3.5609
C -1.1698 -1.2010 -0.1042
H 3.5217 -0.4399 1.5459
C 4.7393 -2.8870 3.5401
C 4.5829 -1.6271 2.9735
C 3.6097 -1.4168 2.0029
S 0.1914 3.8588 -2.2438
O 1.3356 -3.2704 -0.1106
C 0.2067 -0.7846 -0.6123
C -2.9612 1.4342 -0.4728

Structure: O=C(N[C@H]1CC[C@H]2CCC[C@@H]3S[C@H]3[C@H]2C1)c1ccccc1